Reaction energies, calculated (isolated molecules, 298.15 K, ±2 kJ/mol):

reaction                                              type                                              reaction enthalpy (kJ/mol)
C1=CC(C2CC2)C=CN1 + hydrogen, [H][H] = CCCC1C=CNC=C1  opening of the three-membered ring with hydrogen  -150.3
C1=CC(C2CC2)C=CN1 + water, O = OC1CC(C2CC2)C=CN1      addition of water to the C=C bond                 -42.2